A molecule relaxed and distorted, computed positions (nm). Atoms in the order of the SMILES, hydrogens last

CN(C)[C@H](CCCl)C(=O)O:

1102.2 kJ/mol higher:
22
positions
C 0.0735 0.1532 -0.0780
N 0.0979 0.0099 -0.0341
C 0.1270 0.0357 0.1206
C 0.0012 -0.0490 -0.0556
C -0.1279 -0.0692 0.0557
C -0.2004 0.0567 0.0583
Cl -0.2953 0.1036 -0.0982
C 0.0479 -0.2160 -0.0586
O -0.0016 -0.3004 -0.0415
O 0.1783 -0.2182 -0.0829
H 0.0063 0.2100 -0.0522
H 0.1809 0.2028 -0.0807
H 0.0443 0.1451 -0.2003
H 0.2382 0.1133 0.1216
H 0.0645 0.0864 0.1616
H 0.1361 -0.0485 0.1536
H -0.0563 -0.0335 -0.1562
H -0.0876 -0.0901 0.1465
H -0.1876 -0.1491 0.0236
H -0.2986 0.0459 0.1161
H -0.1424 0.1362 0.0842
H 0.1952 -0.1139 -0.0773

Relaxed:
22
positions
C 0.0831 0.1552 -0.0913
N 0.0979 0.0256 -0.0267
C 0.1369 0.0381 0.1129
C -0.0122 -0.0682 -0.0499
C -0.1297 -0.0677 0.0475
C -0.2083 0.0616 0.0532
Cl -0.2754 0.1060 -0.1066
C 0.0452 -0.2107 -0.0598
O -0.0209 -0.3099 -0.0465
O 0.1754 -0.2134 -0.0890
H 0.0064 0.2186 -0.0456
H 0.1783 0.2079 -0.0858
H 0.0575 0.1411 -0.1960
H 0.2309 0.0929 0.1185
H 0.0630 0.0914 0.1739
H 0.1525 -0.0607 0.1561
H -0.0511 -0.0468 -0.1497
H -0.0946 -0.0899 0.1486
H -0.1956 -0.1496 0.0191
H -0.2932 0.0518 0.1202
H -0.1479 0.1459 0.0855
H 0.2016 -0.1190 -0.0884